Calculated geometry and vibrations (isolated molecules, Å, at the energy minimum)

N#CCCC[C@@H](Cl)CC#N, C7H9ClN2:

Harmonic vibrations (cm^-1): 29, 62, 80, 102, 159, 170, 205, 261, 325, 367, 370, 394, 424, 522, 583, 721, 786, 853, 883, 909, 944, 1007, 1067, 1074, 1101, 1127, 1186, 1218, 1251, 1288, 1326, 1331, 1360, 1372, 1383, 1428, 1478, 1483, 1486, 1505, 2298, 2298, 3029, 3053, 3065, 3073, 3077, 3095, 3108, 3118, 3129
Zero-point energy: 94.3 kcal/mol
Entropy at 298.15 K (vibrations below 60 cm^-1 counted as 60): 439.9 J/(mol K)
Rotational constants (GHz): 1.316, 0.633, 0.493

19
C7H9ClN2
C 2.1461 -0.7333 -2.0003
H 0.2321 0.6319 -0.9114
H 0.3227 1.4424 1.4418
Cl 0.6776 -2.1392 1.4593
N 2.5405 0.0390 -2.7647
C 1.1229 -0.9152 0.2298
H 0.8301 -2.2588 -1.4312
C 1.6362 -1.6682 -0.9967
H -0.8045 0.1831 1.9240
H -1.3825 2.4250 -0.0793
H -1.9440 2.3730 1.5847
H 1.9337 -0.3371 0.6704
C -0.5082 0.8254 1.0957
C -0.0617 -0.0221 -0.0850
H 2.4351 -2.3496 -0.7104
C -2.8520 1.0059 0.3079
N -3.7683 0.3860 -0.0279
H -0.8880 -0.6428 -0.4386
C -1.6679 1.7548 0.7320

CSc1cccc(/C(=N/O)OC(=O)c2cccc(C)c2C(=O)O)c1, C17H15NO5S:

Harmonic vibrations (cm^-1): 7, 11, 20, 40, 53, 68, 79, 103, 111, 124, 131, 140, 173, 177, 197, 213, 232, 255, 260, 290, 319, 335, 350, 368, 384, 398, 410, 424, 440, 461, 498, 524, 539, 551, 588, 605, 633, 666, 674, 698, 719, 739, 751, 765, 779, 796, 800, 818, 832, 888, 901, 922, 933, 939, 976, 989, 994, 999, 1003, 1012, 1028, 1066, 1084, 1103, 1114, 1127, 1131, 1158, 1191, 1194, 1221, 1278, 1288, 1310, 1319, 1328, 1347, 1362, 1377, 1418, 1423, 1460, 1477, 1479, 1493, 1494, 1502, 1512, 1515, 1622, 1632, 1638, 1642, 1690, 1811, 1815, 3047, 3048, 3119, 3138, 3139, 3150, 3181, 3181, 3200, 3202, 3218, 3222, 3230, 3762, 3843
Zero-point energy: 183.6 kcal/mol
Entropy at 298.15 K (vibrations below 60 cm^-1 counted as 60): 667.3 J/(mol K)
Rotational constants (GHz): 0.499, 0.101, 0.095

39
C17H15NO5S
O 0.0032 -1.0395 1.1491
S -2.1652 5.4945 2.1602
C -0.8788 -3.3198 -0.1061
H 2.7639 -0.7560 -1.4766
C 0.1165 -5.4444 -1.7960
C 1.0744 -1.8866 -0.8096
H -2.9190 2.7619 -1.7471
O -1.0334 -4.1819 0.7159
N 1.5972 1.6087 1.6150
H -0.9999 4.4230 3.9785
C 2.0102 -3.9181 -2.4370
O 0.9997 0.4036 -0.2702
C -0.3623 2.2903 0.4161
H 0.1554 -5.9795 -0.8493
C -2.2777 2.9183 -0.8916
C -0.9375 5.3792 3.4643
H 0.0668 5.5362 3.0780
C 0.8466 -4.1341 -1.6993
H -0.9700 1.2785 -1.3762
H -0.9354 -5.2938 -2.0380
O -1.8577 -2.4821 -0.4954
H -1.1777 6.1760 4.1637
C 2.7005 -2.7149 -2.3690
H 3.0955 0.8913 2.4280
H 3.6031 -2.5769 -2.9465
H 2.3759 -4.7109 -3.0758
H 0.5588 -6.0656 -2.5711
C -0.6328 3.3310 1.3134
C -1.1826 2.0809 -0.6865
H 0.0226 3.4622 2.1595
C 0.3818 -3.0996 -0.8812
C 0.6216 -0.8440 0.1426
H -3.4059 4.5911 -0.1708
H -2.6107 -2.6570 0.0842
C 0.7908 1.4142 0.6465
C -1.7259 4.1598 1.1047
O 2.6057 0.6500 1.6388
C 2.2338 -1.6927 -1.5558
C -2.5519 3.9470 -0.0093

CNc1ncnc2c1CCC[C@@H]2NC[C@@H]1Cc2ccccc2CS1, C19H24N4S:

Harmonic vibrations (cm^-1): 15, 16, 25, 46, 73, 84, 104, 131, 139, 145, 163, 177, 200, 223, 254, 277, 297, 301, 311, 318, 344, 366, 387, 406, 427, 438, 466, 483, 502, 511, 517, 564, 595, 597, 635, 643, 671, 707, 718, 740, 753, 774, 788, 813, 855, 859, 868, 886, 894, 902, 905, 919, 931, 952, 959, 965, 992, 996, 1029, 1053, 1056, 1083, 1093, 1104, 1117, 1123, 1151, 1157, 1159, 1163, 1168, 1174, 1185, 1194, 1196, 1210, 1226, 1240, 1254, 1258, 1267, 1276, 1286, 1302, 1313, 1330, 1334, 1347, 1353, 1358, 1376, 1383, 1389, 1394, 1401, 1419, 1464, 1470, 1476, 1488, 1491, 1493, 1495, 1497, 1503, 1506, 1512, 1520, 1526, 1563, 1623, 1630, 1638, 1657, 2893, 2940, 2994, 3029, 3034, 3037, 3041, 3042, 3045, 3049, 3055, 3087, 3090, 3092, 3118, 3118, 3152, 3169, 3174, 3178, 3189, 3204, 3465, 3675
Zero-point energy: 256.4 kcal/mol
Entropy at 298.15 K (vibrations below 60 cm^-1 counted as 60): 633.6 J/(mol K)
Rotational constants (GHz): 0.487, 0.094, 0.088

48
C19H24N4S
H -0.0535 -2.0311 -0.8671
C 1.7380 -5.2708 -3.8914
C -2.3928 1.1818 0.8210
H 2.3166 -6.0181 -4.4158
C -1.2301 0.1739 -1.8548
C -0.4149 2.4387 2.4061
H 3.1417 2.5161 1.2103
C -2.8357 2.2889 1.7649
H -1.5349 -2.5633 -1.6438
C -0.5509 -0.9440 -2.6386
H -1.1189 -1.1150 -3.5542
C 2.1429 -1.7510 -2.5099
H 2.1212 2.5689 5.6083
N 1.2113 2.0703 0.6893
H -2.2246 0.2541 1.3745
C -0.3280 -4.5559 -2.8810
C 2.3171 -4.0493 -3.5604
H -3.1651 0.9839 0.0778
S 1.1163 -0.4025 -3.1752
C -1.0913 1.5644 0.1283
H 1.0887 3.7810 6.3988
H -3.8260 2.0812 2.1698
H -1.3113 1.0664 -2.4949
C 1.5799 -3.0851 -2.8822
H 0.4359 0.6905 -0.8372
C -0.0641 2.0445 1.1313
H 2.1557 4.2415 5.0622
H -2.9071 3.2284 1.2109
N -0.5274 0.4504 -0.6161
C 0.6550 2.8288 3.2467
H 3.1331 -1.6005 -2.9355
N 0.4214 3.2110 4.5291
C 0.4148 -5.5244 -3.5509
H -0.0397 -6.4705 -3.8092
H 3.3455 -3.8452 -3.8298
N 1.9199 2.8568 2.8232
H -2.0256 3.3836 3.4379
H -1.3607 -4.7499 -2.6203
C 2.1168 2.4831 1.5576
H -2.2494 -0.1511 -1.6282
H -0.4790 2.9969 4.9124
C -0.5070 -2.2489 -1.8360
C -1.8341 2.4494 2.9023
H -1.3000 2.4194 -0.5410
C 0.2463 -3.3361 -2.5401
H 2.2152 -1.6386 -1.4275
H -1.9720 1.6386 3.6273
C 1.5108 3.4587 5.4510

CNc1ncnc2c1CCC[C@@H]2NC[C@H]1Cc2ccccc2CS1, C19H24N4S:

Harmonic vibrations (cm^-1): 13, 21, 39, 64, 78, 84, 113, 125, 130, 147, 178, 187, 197, 218, 252, 282, 295, 308, 316, 331, 349, 356, 389, 401, 434, 443, 454, 489, 498, 505, 507, 551, 578, 597, 629, 636, 698, 712, 736, 750, 752, 776, 788, 810, 826, 850, 852, 876, 890, 894, 902, 917, 926, 947, 957, 960, 988, 996, 1019, 1041, 1055, 1073, 1085, 1094, 1117, 1129, 1131, 1156, 1161, 1162, 1173, 1176, 1189, 1196, 1204, 1213, 1224, 1234, 1244, 1248, 1257, 1279, 1286, 1309, 1321, 1336, 1338, 1350, 1354, 1361, 1369, 1381, 1390, 1394, 1409, 1418, 1463, 1471, 1474, 1488, 1491, 1491, 1494, 1498, 1504, 1508, 1520, 1529, 1534, 1562, 1621, 1630, 1636, 1657, 2971, 2995, 3012, 3030, 3031, 3043, 3044, 3046, 3048, 3072, 3079, 3090, 3091, 3103, 3113, 3119, 3153, 3167, 3171, 3178, 3190, 3202, 3506, 3672
Zero-point energy: 256.7 kcal/mol
Entropy at 298.15 K (vibrations below 60 cm^-1 counted as 60): 629.6 J/(mol K)
Rotational constants (GHz): 0.325, 0.167, 0.129

48
C19H24N4S
H 3.0168 0.7033 -1.4468
N -0.4678 1.5361 -0.9744
H -4.2862 2.8489 1.9345
S 3.1879 -2.6950 0.1229
C 2.3341 1.5831 0.9383
C 3.0060 0.3959 0.6683
C -2.9782 -1.4584 -2.4475
H -4.4581 0.1155 0.9297
H -3.2414 -0.7582 -3.2444
H -1.1839 -2.2549 -3.3807
N 0.7321 -0.6154 -2.3098
C 4.0720 -1.7197 1.3821
H -3.3671 -1.6526 -0.3374
H 1.4798 2.8483 2.4483
C -0.9251 2.3227 -0.0166
H 0.7974 -0.9035 -0.1775
H -0.3114 3.1764 0.2455
C 2.6918 -1.3969 -1.0668
H -1.2238 -2.3603 -1.6266
H -3.5591 1.6488 2.9970
H 3.2621 -0.7911 3.8383
H -5.2759 1.5179 2.5558
C -2.8232 1.1515 0.3470
H 4.4229 -0.1496 -0.8402
H 1.1377 0.3135 -2.2815
C 3.0043 -0.1213 3.0279
C -0.7123 -0.4131 -2.4006
C 2.3370 1.0707 3.2918
H -3.5362 -2.3766 -2.6299
C 3.3466 -0.4582 1.7225
H -0.8792 0.1229 -3.3409
C -1.2548 0.4871 -1.2999
C 1.1692 -1.3369 -1.1172
N -2.0534 2.1892 0.6818
C 2.0043 1.9245 2.2463
H 2.0767 1.3300 4.3083
H 3.0506 -1.7193 -2.0444
C -4.2879 1.7956 2.1995
H 2.0518 2.2286 0.1172
H 0.7987 -2.3592 -1.1718
C -3.3835 -0.8666 -1.1016
H 5.0777 -1.5048 1.0183
H -4.4126 -0.5002 -1.1521
C -1.4806 -1.7246 -2.4763
C -2.4720 0.2575 -0.6929
N -3.9827 0.9913 1.0344
H 4.1584 -2.3747 2.2471
C 3.3407 -0.0483 -0.7248